**Computed vibrations (isolated molecules, harmonic)**

C#Cc1nsc(OC(=O)C2(Cl)CCCCCC2)n1, C12H13ClN2O2S:

Frequencies (harmonic, cm-1): 21, 34, 65, 74, 90, 122, 146, 163, 178, 185, 231, 267, 271, 315, 330, 352, 365, 381, 407, 427, 470, 511, 514, 550, 584, 604, 654, 656, 673, 708, 728, 739, 752, 784, 838, 848, 862, 871, 886, 928, 980, 988, 1004, 1026, 1059, 1074, 1115, 1137, 1180, 1187, 1227, 1244, 1249, 1275, 1301, 1318, 1328, 1340, 1367, 1384, 1390, 1399, 1404, 1408, 1454, 1482, 1488, 1492, 1495, 1506, 1508, 1538, 1803, 2187, 3018, 3021, 3026, 3036, 3040, 3068, 3070, 3076, 3085, 3088, 3116, 3122, 3463
Zero-point energy: 148.9 kcal/mol
Entropy at 298.15 K (vibrations below 60 cm^-1 counted as 60): 549.9 J/(mol K)
Rotational constants (GHz): 0.782, 0.166, 0.161

C#Cc1nsc(S(N)(=O)=O)c1[C@@H](S)Nc1nnsn1, C7H6N6O2S4:

Frequencies (harmonic, cm-1): 24, 36, 50, 65, 82, 94, 104, 115, 156, 163, 187, 220, 237, 269, 308, 312, 334, 362, 401, 412, 425, 468, 476, 506, 514, 542, 572, 581, 600, 625, 633, 652, 665, 683, 702, 724, 752, 759, 809, 861, 866, 889, 903, 920, 972, 1027, 1069, 1102, 1117, 1181, 1206, 1210, 1282, 1313, 1353, 1393, 1421, 1429, 1523, 1557, 1574, 1600, 2176, 2686, 3107, 3458, 3508, 3517, 3637
Zero-point energy: 93.6 kcal/mol
Entropy at 298.15 K (vibrations below 60 cm^-1 counted as 60): 583.0 J/(mol K)
Rotational constants (GHz): 0.393, 0.204, 0.157

C#Cc1nscc1O[C@@H]1CNc2ccsc2[C@@H](Cc2ccco2)C1, C18H16N2O2S2:

Frequencies (harmonic, cm-1): 18, 21, 39, 46, 53, 64, 82, 99, 118, 140, 157, 180, 202, 243, 262, 281, 296, 317, 350, 369, 389, 412, 416, 449, 508, 513, 519, 532, 539, 564, 610, 612, 636, 637, 650, 660, 666, 668, 700, 724, 734, 746, 758, 762, 781, 813, 816, 855, 860, 876, 878, 881, 893, 900, 902, 924, 942, 980, 1008, 1029, 1056, 1076, 1093, 1101, 1112, 1130, 1155, 1174, 1177, 1187, 1188, 1207, 1242, 1246, 1274, 1281, 1308, 1317, 1333, 1342, 1367, 1381, 1384, 1392, 1421, 1422, 1430, 1462, 1475, 1486, 1488, 1502, 1528, 1552, 1572, 1622, 1643, 2176, 2998, 3043, 3046, 3052, 3056, 3095, 3099, 3101, 3202, 3250, 3251, 3255, 3265, 3292, 3465, 3581
Zero-point energy: 192.2 kcal/mol
Entropy at 298.15 K (vibrations below 60 cm^-1 counted as 60): 633.1 J/(mol K)
Rotational constants (GHz): 0.281, 0.134, 0.108

C#Cc1nscc1O[C@@H]1CNc2ccsc2[C@H](Cc2ccco2)C1, C18H16N2O2S2:

Frequencies (harmonic, cm-1): 28, 35, 39, 48, 60, 72, 80, 132, 141, 146, 160, 174, 197, 204, 230, 265, 310, 338, 346, 380, 390, 416, 423, 435, 490, 493, 502, 519, 542, 572, 583, 613, 640, 655, 659, 661, 674, 691, 703, 733, 740, 749, 757, 778, 794, 803, 820, 849, 860, 872, 876, 880, 882, 900, 921, 923, 945, 999, 1018, 1028, 1054, 1064, 1094, 1104, 1119, 1130, 1162, 1176, 1179, 1182, 1190, 1214, 1225, 1244, 1274, 1275, 1305, 1318, 1326, 1341, 1366, 1370, 1384, 1388, 1412, 1417, 1425, 1445, 1473, 1480, 1486, 1498, 1527, 1549, 1564, 1614, 1642, 2168, 2992, 3006, 3033, 3040, 3056, 3081, 3092, 3094, 3203, 3252, 3255, 3255, 3266, 3289, 3418, 3583
Zero-point energy: 192.0 kcal/mol
Entropy at 298.15 K (vibrations below 60 cm^-1 counted as 60): 630.6 J/(mol K)
Rotational constants (GHz): 0.264, 0.152, 0.102

C#Cc1oc(F)nc1O, C5H2FNO2:

Frequencies (harmonic, cm-1): 124, 130, 240, 327, 329, 363, 412, 455, 568, 579, 617, 670, 695, 708, 729, 825, 1057, 1105, 1185, 1322, 1416, 1447, 1668, 1725, 2175, 3464, 3826
Zero-point energy: 40.3 kcal/mol
Entropy at 298.15 K (vibrations below 60 cm^-1 counted as 60): 357.9 J/(mol K)
Rotational constants (GHz): 2.940, 1.346, 0.923

C#Cc1oc(OC(F)(F)F)c(NN)c1S(=O)(=O)[C@@H](O)S(C)(=O)=O, C9H9F3N2O7S2:

Frequencies (harmonic, cm-1): 15, 28, 37, 41, 48, 57, 70, 82, 107, 126, 147, 170, 184, 192, 210, 223, 235, 264, 281, 294, 309, 316, 326, 340, 366, 369, 378, 406, 429, 455, 471, 476, 508, 530, 535, 560, 588, 621, 626, 634, 647, 660, 678, 700, 709, 720, 736, 795, 806, 821, 859, 926, 965, 988, 993, 1085, 1133, 1149, 1176, 1185, 1205, 1219, 1225, 1250, 1283, 1284, 1317, 1323, 1338, 1359, 1368, 1375, 1421, 1440, 1456, 1466, 1548, 1557, 1690, 1699, 2178, 3064, 3096, 3170, 3194, 3455, 3468, 3576, 3601, 3640
Zero-point energy: 128.7 kcal/mol
Entropy at 298.15 K (vibrations below 60 cm^-1 counted as 60): 671.6 J/(mol K)
Rotational constants (GHz): 0.505, 0.123, 0.111